**Calculated bond strengths (gas phase, 298.15 K, ±2 kJ/mol)**

CCc1nsc(NN)n1

{"bond": "N-N", "radicals_formed": "CCc1nsc([NH])n1 + amino radical, [NH2]", "bond_dissociation_enthalpy_kj_per_mol": 239}
{"bond": "N-H", "radicals_formed": "CCc1nsc([N]N)n1 + hydrogen atom, [H]", "bond_dissociation_enthalpy_kj_per_mol": 313}
{"bond": "C-C", "radicals_formed": "methyl radical, [CH3] + [CH2]c1nsc(NN)n1", "bond_dissociation_enthalpy_kj_per_mol": 335}
{"bond": "N-H", "radicals_formed": "CCc1nsc(N[NH])n1 + hydrogen atom, [H]", "bond_dissociation_enthalpy_kj_per_mol": 345}
{"bond": "C-N", "radicals_formed": "CCc1n[c]sn1 + [NH]N", "bond_dissociation_enthalpy_kj_per_mol": 371}
{"bond": "C-H", "radicals_formed": "C[CH]c1nsc(NN)n1 + hydrogen atom, [H]", "bond_dissociation_enthalpy_kj_per_mol": 372}
{"bond": "C-H", "radicals_formed": "[CH2]Cc1nsc(NN)n1 + hydrogen atom, [H]", "bond_dissociation_enthalpy_kj_per_mol": 427}
{"bond": "C-C", "radicals_formed": "ethyl radical, [CH2]C + NNc1n[c]ns1", "bond_dissociation_enthalpy_kj_per_mol": 440}

CCc1nsc(O)n1

{"bond": "C-C", "radicals_formed": "methyl radical, [CH3] + [CH2]c1nsc(O)n1", "bond_dissociation_enthalpy_kj_per_mol": 335}
{"bond": "O-H", "radicals_formed": "CCc1nsc([O])n1 + hydrogen atom, [H]", "bond_dissociation_enthalpy_kj_per_mol": 361}
{"bond": "C-H", "radicals_formed": "C[CH]c1nsc(O)n1 + hydrogen atom, [H]", "bond_dissociation_enthalpy_kj_per_mol": 371}
{"bond": "C-H", "radicals_formed": "[CH2]Cc1nsc(O)n1 + hydrogen atom, [H]", "bond_dissociation_enthalpy_kj_per_mol": 429}
{"bond": "C-C", "radicals_formed": "ethyl radical, [CH2]C + Oc1n[c]ns1", "bond_dissociation_enthalpy_kj_per_mol": 444}
{"bond": "C-O", "radicals_formed": "CCc1n[c]sn1 + hydroxyl radical, [OH]", "bond_dissociation_enthalpy_kj_per_mol": 480}

CCn1c(C=NO)cc(F)c1Nc1nnsn1

{"bond": "N-O", "radicals_formed": "CCn1c(C=[N])cc(F)c1Nc1nnsn1 + hydroxyl radical, [OH]", "bond_dissociation_enthalpy_kj_per_mol": 260}
{"bond": "C-N", "radicals_formed": "ethyl radical, [CH2]C + ON=CC1=CC(F)=C(Nc2nnsn2)[N]1", "bond_dissociation_enthalpy_kj_per_mol": 271}
{"bond": "N-H", "radicals_formed": "CCn1c(C=NO)cc(F)c1[N]c1nnsn1 + hydrogen atom, [H]", "bond_dissociation_enthalpy_kj_per_mol": 325}
{"bond": "C-N", "radicals_formed": "CCn1c(C=NO)cc(F)c1[NH] + [c]1nnsn1", "bond_dissociation_enthalpy_kj_per_mol": 343}
{"bond": "O-H", "radicals_formed": "CCn1c(C=N[O])cc(F)c1Nc1nnsn1 + hydrogen atom, [H]", "bond_dissociation_enthalpy_kj_per_mol": 353}
{"bond": "C-C", "radicals_formed": "methyl radical, [CH3] + [CH2]n1c(C=NO)cc(F)c1Nc1nnsn1", "bond_dissociation_enthalpy_kj_per_mol": 354}
{"bond": "C-H", "radicals_formed": "C[CH]n1c(C=NO)cc(F)c1Nc1nnsn1 + hydrogen atom, [H]", "bond_dissociation_enthalpy_kj_per_mol": 412}
{"bond": "C-H", "radicals_formed": "CCn1c([C]=NO)cc(F)c1Nc1nnsn1 + hydrogen atom, [H]", "bond_dissociation_enthalpy_kj_per_mol": 431}
{"bond": "C-H", "radicals_formed": "[CH2]Cn1c(C=NO)cc(F)c1Nc1nnsn1 + hydrogen atom, [H]", "bond_dissociation_enthalpy_kj_per_mol": 432}
{"bond": "C-N", "radicals_formed": "CCn1[c]c(F)cc1C=NO + [NH]c1nnsn1", "bond_dissociation_enthalpy_kj_per_mol": 433}
{"bond": "C-C", "radicals_formed": "CCn1[c]cc(F)c1Nc1nnsn1 + [CH]=NO", "bond_dissociation_enthalpy_kj_per_mol": 503}
{"bond": "C-H", "radicals_formed": "CCn1c(C=NO)[c]c(F)c1Nc1nnsn1 + hydrogen atom, [H]", "bond_dissociation_enthalpy_kj_per_mol": 508}
{"bond": "C-F", "radicals_formed": "CCn1c(Nc2nnsn2)[c]cc1C=NO + fluorine atom, [F]", "bond_dissociation_enthalpy_kj_per_mol": 534}

CCn1cc(F)cc1C

{"bond": "C-N", "radicals_formed": "ethyl radical, [CH2]C + CC1=CC(F)=C[N]1", "bond_dissociation_enthalpy_kj_per_mol": 312}
{"bond": "C-C", "radicals_formed": "methyl radical, [CH3] + [CH2]n1cc(F)cc1C", "bond_dissociation_enthalpy_kj_per_mol": 346}
{"bond": "C-H", "radicals_formed": "[CH2]c1cc(F)cn1CC + hydrogen atom, [H]", "bond_dissociation_enthalpy_kj_per_mol": 361}
{"bond": "C-H", "radicals_formed": "C[CH]n1cc(F)cc1C + hydrogen atom, [H]", "bond_dissociation_enthalpy_kj_per_mol": 383}
{"bond": "C-H", "radicals_formed": "[CH2]Cn1cc(F)cc1C + hydrogen atom, [H]", "bond_dissociation_enthalpy_kj_per_mol": 428}
{"bond": "C-C", "radicals_formed": "CCn1[c]cc(F)c1 + methyl radical, [CH3]", "bond_dissociation_enthalpy_kj_per_mol": 464}
{"bond": "C-H", "radicals_formed": "CCn1[c]c(F)cc1C + hydrogen atom, [H]", "bond_dissociation_enthalpy_kj_per_mol": 503}
{"bond": "C-H", "radicals_formed": "CCn1cc(F)[c]c1C + hydrogen atom, [H]", "bond_dissociation_enthalpy_kj_per_mol": 506}
{"bond": "C-F", "radicals_formed": "CCn1c[c]cc1C + fluorine atom, [F]", "bond_dissociation_enthalpy_kj_per_mol": 535}

CCn1cc(F)cn1

{"bond": "C-C", "radicals_formed": "methyl radical, [CH3] + [CH2]n1cc(F)cn1", "bond_dissociation_enthalpy_kj_per_mol": 353}
{"bond": "C-N", "radicals_formed": "ethyl radical, [CH2]C + FC1=C[N]N=C1", "bond_dissociation_enthalpy_kj_per_mol": 384}
{"bond": "C-H", "radicals_formed": "C[CH]n1cc(F)cn1 + hydrogen atom, [H]", "bond_dissociation_enthalpy_kj_per_mol": 387}
{"bond": "C-H", "radicals_formed": "[CH2]Cn1cc(F)cn1 + hydrogen atom, [H]", "bond_dissociation_enthalpy_kj_per_mol": 429}
{"bond": "C-H", "radicals_formed": "CCn1cc(F)[c]n1 + hydrogen atom, [H]", "bond_dissociation_enthalpy_kj_per_mol": 497}
{"bond": "C-H", "radicals_formed": "CCn1[c]c(F)cn1 + hydrogen atom, [H]", "bond_dissociation_enthalpy_kj_per_mol": 506}
{"bond": "C-F", "radicals_formed": "CCn1c[c]cn1 + fluorine atom, [F]", "bond_dissociation_enthalpy_kj_per_mol": 531}

CCn1cc(N)nn1

{"bond": "C-N", "radicals_formed": "ethyl radical, [CH2]C + NC1=C[N]N=N1", "bond_dissociation_enthalpy_kj_per_mol": 328}
{"bond": "C-C", "radicals_formed": "methyl radical, [CH3] + [CH2]n1cc(N)nn1", "bond_dissociation_enthalpy_kj_per_mol": 354}
{"bond": "N-H", "radicals_formed": "CCn1cc([NH])nn1 + hydrogen atom, [H]", "bond_dissociation_enthalpy_kj_per_mol": 373}
{"bond": "C-H", "radicals_formed": "C[CH]n1cc(N)nn1 + hydrogen atom, [H]", "bond_dissociation_enthalpy_kj_per_mol": 388}
{"bond": "C-H", "radicals_formed": "[CH2]Cn1cc(N)nn1 + hydrogen atom, [H]", "bond_dissociation_enthalpy_kj_per_mol": 429}
{"bond": "C-N", "radicals_formed": "CCn1c[c]nn1 + amino radical, [NH2]", "bond_dissociation_enthalpy_kj_per_mol": 459}
{"bond": "C-H", "radicals_formed": "CCn1[c]c(N)nn1 + hydrogen atom, [H]", "bond_dissociation_enthalpy_kj_per_mol": 479}